Bond dissociation enthalpies, calculated (isolated molecules, 298.15 K, ±2 kJ/mol)

CC(=O)OCC(=O)NCS(C)(=O)=O:

bond: radicals formed; bond dissociation enthalpy (kJ/mol)
- N-H: CC(=O)OCC(=O)[N]CS(C)(=O)=O + hydrogen atom ([H]); 464
- C-H: [CH2]S(=O)(=O)CNC(=O)COC(C)=O + hydrogen atom ([H]); 437
- C-N: CC(=O)OCC([NH])=O + [CH2]S(C)(=O)=O; 423
- C-N: CC(=O)OC[C]=O + CS(=O)(=O)C[NH]; 418
- C-O: acetyl radical (C[C]=O) + CS(=O)(=O)CNC(=O)C[O]; 416
- C-H: [CH2]C(=O)OCC(=O)NCS(C)(=O)=O + hydrogen atom ([H]); 414
- C-C: methyl radical ([CH3]) + CS(=O)(=O)CNC(=O)CO[C]=O; 403
- C-H: CC(=O)OCC(=O)N[CH]S(C)(=O)=O + hydrogen atom ([H]); 397
- C-H: CC(=O)O[CH]C(=O)NCS(C)(=O)=O + hydrogen atom ([H]); 397
- C-C: [CH2]OC(C)=O + CS(=O)(=O)CN[C]=O; 371
- C-O: CC([O])=O + [CH2]C(=O)NCS(C)(=O)=O; 353
- C-S: CC(=O)OCC(=O)NC[S](=O)=O + methyl radical ([CH3]); 300
- C-S: [CH2]NC(=O)COC(C)=O + C[S](=O)=O; 277

CC(=O)OCNC(=O)CBr:

- N-H: CC(=O)OC[N]C(=O)CBr + hydrogen atom ([H]); 470
- C-N: [CH2]OC(C)=O + [NH]C(=O)CBr; 422
- C-O: acetyl radical (C[C]=O) + [O]CNC(=O)CBr; 421
- C-N: CC(=O)OC[NH] + O=[C]CBr; 414
- C-H: CC(=O)O[CH]NC(=O)CBr + hydrogen atom ([H]); 413
- C-H: [CH2]C(=O)OCNC(=O)CBr + hydrogen atom ([H]); 412
- C-C: methyl radical ([CH3]) + O=[C]OCNC(=O)CBr; 400
- C-H: CC(=O)OCNC(=O)[CH]Br + hydrogen atom ([H]); 392
- C-C: CC(=O)OCN[C]=O + [CH2]Br; 363
- C-O: CC([O])=O + [CH2]NC(=O)CBr; 357
- C-Br: [CH2]C(=O)NCOC(C)=O + bromine atom ([Br]); 274

CC(=O)OCNC(=O)CC#N:

- C-C: [CH2]C(=O)NCOC(C)=O + [C]#N; 482
- N-H: CC(=O)OC[N]C(=O)CC#N + hydrogen atom ([H]); 473
- C-N: CC(=O)OC[NH] + N#CC[C]=O; 426
- C-N: [CH2]OC(C)=O + N#CCC([NH])=O; 425
- C-O: acetyl radical (C[C]=O) + N#CCC(=O)NC[O]; 421
- C-H: CC(=O)O[CH]NC(=O)CC#N + hydrogen atom ([H]); 412
- C-H: [CH2]C(=O)OCNC(=O)CC#N + hydrogen atom ([H]); 412
- C-C: methyl radical ([CH3]) + N#CCC(=O)NCO[C]=O; 401
- C-H: CC(=O)OCNC(=O)[CH]C#N + hydrogen atom ([H]); 382
- C-O: CC([O])=O + [CH2]NC(=O)CC#N; 356
- C-C: CC(=O)OCN[C]=O + [CH2]C#N; 334

CC(=O)OCNC(=O)CC(C)(C)C:

- N-H: CC(=O)OC[N]C(=O)CC(C)(C)C + hydrogen atom ([H]); 461
- C-H: [CH2]C(C)(C)CC(=O)NCOC(C)=O + hydrogen atom ([H]); 425
- C-O: acetyl radical (C[C]=O) + CC(C)(C)CC(=O)NC[O]; 423
- C-N: [CH2]OC(C)=O + CC(C)(C)CC([NH])=O; 415
- C-H: [CH2]C(=O)OCNC(=O)CC(C)(C)C + hydrogen atom ([H]); 414
- C-N: CC(=O)OC[NH] + CC(C)(C)C[C]=O; 410
- C-H: CC(=O)O[CH]NC(=O)CC(C)(C)C + hydrogen atom ([H]); 409
- C-C: methyl radical ([CH3]) + CC(C)(C)CC(=O)NCO[C]=O; 397
- C-H: CC(=O)OCNC(=O)[CH]C(C)(C)C + hydrogen atom ([H]); 397
- C-C: CC(=O)OCN[C]=O + [CH2]C(C)(C)C; 371
- C-C: C[C](C)CC(=O)NCOC(C)=O + methyl radical ([CH3]); 363
- C-O: CC([O])=O + [CH2]NC(=O)CC(C)(C)C; 360
- C-C: [CH2]C(=O)NCOC(C)=O + tert-butyl radical (C[C](C)C); 348

CC(=O)OCNC(=O)CC(F)(F)F:

- C-F: CC(=O)OCNC(=O)C[C](F)F + fluorine atom ([F]); 530
- N-H: CC(=O)OC[N]C(=O)CC(F)(F)F + hydrogen atom ([H]); 469
- C-O: acetyl radical (C[C]=O) + [O]CNC(=O)CC(F)(F)F; 423
- C-N: [CH2]OC(C)=O + [NH]C(=O)CC(F)(F)F; 421
- C-H: CC(=O)OCNC(=O)[CH]C(F)(F)F + hydrogen atom ([H]); 420
- C-N: CC(=O)OC[NH] + O=[C]CC(F)(F)F; 418
- C-H: [CH2]C(=O)OCNC(=O)CC(F)(F)F + hydrogen atom ([H]); 413
- C-H: CC(=O)O[CH]NC(=O)CC(F)(F)F + hydrogen atom ([H]); 412
- C-C: methyl radical ([CH3]) + O=[C]OCNC(=O)CC(F)(F)F; 400
- C-C: [CH2]C(=O)NCOC(C)=O + F[C](F)F; 396
- C-C: CC(=O)OCN[C]=O + [CH2]C(F)(F)F; 370
- C-O: CC([O])=O + [CH2]NC(=O)CC(F)(F)F; 360

CC(=O)OCNC(=O)CCO:

- N-H: CC(=O)OC[N]C(=O)CCO + hydrogen atom ([H]); 467
- O-H: CC(=O)OCNC(=O)CC[O] + hydrogen atom ([H]); 451
- C-O: acetyl radical (C[C]=O) + [O]CNC(=O)CCO; 423
- C-N: [CH2]OC(C)=O + [NH]C(=O)CCO; 420
- C-N: CC(=O)OC[NH] + O=[C]CCO; 420
- C-H: [CH2]C(=O)OCNC(=O)CCO + hydrogen atom ([H]); 412
- C-H: CC(=O)O[CH]NC(=O)CCO + hydrogen atom ([H]); 412
- C-O: [CH2]CC(=O)NCOC(C)=O + hydroxyl radical ([OH]); 406
- C-H: CC(=O)OCNC(=O)[CH]CO + hydrogen atom ([H]); 402
- C-C: methyl radical ([CH3]) + O=[C]OCNC(=O)CCO; 399
- C-H: CC(=O)OCNC(=O)C[CH]O + hydrogen atom ([H]); 394
- C-C: CC(=O)OCN[C]=O + [CH2]CO; 383
- C-O: CC([O])=O + [CH2]NC(=O)CCO; 361
- C-C: [CH2]C(=O)NCOC(C)=O + [CH2]O; 359

CC(=O)OCNC(=O)CCc1ccccc1:

- C-H: CC(=O)OCNC(=O)CCc1[c]cccc1 + hydrogen atom ([H]); 476
- C-H: CC(=O)OCNC(=O)CCc1cc[c]cc1 + hydrogen atom ([H]); 472
- C-H: CC(=O)OCNC(=O)CCc1c[c]ccc1 + hydrogen atom ([H]); 470
- N-H: CC(=O)OC[N]C(=O)CCc1ccccc1 + hydrogen atom ([H]); 468
- C-C: [CH2]CC(=O)NCOC(C)=O + phenyl radical ([c]1ccccc1); 440
- C-O: acetyl radical (C[C]=O) + [O]CNC(=O)CCc1ccccc1; 428
- C-N: [CH2]OC(C)=O + [NH]C(=O)CCc1ccccc1; 424
- C-N: CC(=O)OC[NH] + O=[C]CCc1ccccc1; 422
- C-H: CC(=O)O[CH]NC(=O)CCc1ccccc1 + hydrogen atom ([H]); 420
- C-H: [CH2]C(=O)OCNC(=O)CCc1ccccc1 + hydrogen atom ([H]); 412
- C-H: CC(=O)OCNC(=O)[CH]Cc1ccccc1 + hydrogen atom ([H]); 404
- C-C: methyl radical ([CH3]) + O=[C]OCNC(=O)CCc1ccccc1; 399
- C-C: CC(=O)OCN[C]=O + [CH2]Cc1ccccc1; 383
- C-H: CC(=O)OCNC(=O)C[CH]c1ccccc1 + hydrogen atom ([H]); 369
- C-O: CC([O])=O + [CH2]NC(=O)CCc1ccccc1; 366
- C-C: [CH2]C(=O)NCOC(C)=O + benzyl radical ([CH2]c1ccccc1); 320

CC(=O)OCNC(=O)CCl:

- N-H: CC(=O)OC[N]C(=O)CCl + hydrogen atom ([H]); 474
- C-N: [CH2]OC(C)=O + [NH]C(=O)CCl; 425
- C-O: acetyl radical (C[C]=O) + [O]CNC(=O)CCl; 421
- C-N: CC(=O)OC[NH] + O=[C]CCl; 419
- C-H: CC(=O)O[CH]NC(=O)CCl + hydrogen atom ([H]); 413
- C-H: [CH2]C(=O)OCNC(=O)CCl + hydrogen atom ([H]); 412
- C-C: methyl radical ([CH3]) + O=[C]OCNC(=O)CCl; 400
- C-H: CC(=O)OCNC(=O)[CH]Cl + hydrogen atom ([H]); 388
- C-C: CC(=O)OCN[C]=O + [CH2]Cl; 358
- C-O: CC([O])=O + [CH2]NC(=O)CCl; 357
- C-Cl: [CH2]C(=O)NCOC(C)=O + chlorine atom ([Cl]); 332